Computed conformers of C=C[C@H](Br)S/C=C/C1CCC1 (isolated molecules, atoms numbered as in the SMILES, hydrogens last, ±0.4 kJ/mol):

conformer	shape	relative energy (kJ/mol)
1	C1-C2-C3-Br4 -115°; C2-C3-S5-C6 -178°; C3-S5-C6-C7 135°; C6-C7-C8-C9 132°	0.00
2	C1-C2-C3-Br4 -112°; C2-C3-S5-C6 60°; C3-S5-C6-C7 -136°; C6-C7-C8-C9 -132°	0.61
3	C1-C2-C3-Br4 -122°; C2-C3-S5-C6 -64°; C3-S5-C6-C7 -137°; C6-C7-C8-C9 124°	2.23
4	C1-C2-C3-Br4 -120°; C2-C3-S5-C6 -64°; C3-S5-C6-C7 133°; C6-C7-C8-C9 -126°	3.96
5	C1-C2-C3-Br4 -115°; C2-C3-S5-C6 -178°; C3-S5-C6-C7 136°; C6-C7-C8-C9 137°	4.30